# Geometry and vibrations of C[C@@](Cl)(N[C@@H](N)C(=O)O[C@H]1C[C@H]([N+](=O)[O-])C1)Oc1ccccc1Br, C14H17BrClN3O5, computed (gas phase, Å, at the energy minimum)

41
C[C@@](Cl)(N[C@@H](N)C(=O)O[C@H]1C[C@H]([N+](=O)[O-])C1)Oc1ccccc1Br C14H17BrClN3O5
N 0.2184 -1.8722 0.8646
H 0.2011 -2.6834 0.2581
H -6.5947 -0.0784 1.9469
H 4.3941 0.7459 1.5557
H 5.1696 1.7263 0.2793
C -5.9318 1.8964 1.4260
C -3.6735 2.0593 0.6261
C -5.7784 0.5223 1.5731
H 4.7490 -1.7705 -1.2253
C -4.8768 2.6696 0.9572
C -2.1258 -0.5568 -0.7153
H -2.7067 -0.6554 -2.7551
H 3.7834 0.5095 -1.4236
H -4.9774 3.7391 0.8465
C -2.9682 -0.0786 -1.8718
N -0.7623 -0.5318 -1.0053
Cl -2.7385 -2.3715 -0.4217
C 4.5475 -1.2295 -0.3067
H -0.5170 -1.0879 -1.8135
O 7.9072 -0.5988 -0.4387
O 6.4627 0.4537 -1.6689
N 6.7872 -0.1725 -0.6695
H -0.6216 -1.9134 1.4262
H 6.2285 -0.8863 1.1900
H 0.1002 0.1851 0.7381
C 5.7227 -0.4570 0.3354
O 1.8258 -1.1609 -1.6404
O -2.2973 0.1149 0.4846
C 4.7811 0.7471 0.5391
H -6.8677 2.3714 1.6816
H 4.0855 -1.8881 0.4262
C 3.7805 0.0970 -0.4201
C 0.2125 -0.6604 0.0675
H -4.0251 -0.2176 -1.6657
C 1.5698 -0.5952 -0.6063
O 2.4523 0.1061 0.1067
C -3.5227 0.6814 0.7600
H -4.4315 -1.1517 1.3559
Br -2.2382 3.1065 0.0036
H -2.7506 0.9738 -2.0480
C -4.5731 -0.0872 1.2476

Frequencies (harmonic, cm-1): 10, 19, 22, 28, 34, 50, 63, 70, 76, 96, 117, 138, 154, 156, 172, 231, 258, 270, 273, 276, 292, 296, 312, 317, 331, 347, 384, 405, 437, 450, 478, 482, 503, 522, 572, 603, 638, 641, 665, 680, 710, 724, 740, 758, 770, 792, 809, 821, 873, 883, 884, 916, 927, 945, 954, 969, 998, 1002, 1014, 1049, 1053, 1071, 1079, 1094, 1116, 1122, 1129, 1140, 1144, 1175, 1193, 1214, 1222, 1230, 1263, 1270, 1276, 1285, 1294, 1302, 1304, 1321, 1341, 1372, 1397, 1409, 1420, 1448, 1455, 1476, 1480, 1486, 1491, 1513, 1521, 1610, 1623, 1631, 1660, 1792, 3060, 3089, 3094, 3140, 3144, 3148, 3164, 3166, 3167, 3176, 3194, 3206, 3215, 3224, 3504, 3559, 3590
Zero-point energy: 196.8 kcal/mol
Entropy at 298.15 K (vibrations below 60 cm^-1 counted as 60): 696.1 J/(mol K)
Rotational constants (GHz): 0.371, 0.073, 0.065